## Bonds broken and formed, computed (isolated molecules, 298.15 K, bond dissociation enthalpies in kJ/mol, machine-learned potential, ±2 kJ/mol)

C#Cc1cc(O)no1 + hydrogen sulfide (S) → C#Cc1cc(S)no1 + water (O); broken C-O in C#Cc1cc(O)no1 491, S-H in hydrogen sulfide (S) 380; formed C-S in C#Cc1cc(S)no1 385, O-H in water (O) 496; ΔH 871 - 881 = -10 kJ/mol

C=CC(Cl)CC1CC1 + chlorine (ClCl) → vinyl chloride (C=CCl) + ClC(Cl)CC1CC1; broken C-C in C=CC(Cl)CC1CC1 413, Cl-Cl in chlorine (ClCl) 242; formed C-Cl in vinyl chloride (C=CCl) 396, C-Cl in ClC(Cl)CC1CC1 336; ΔH 655 - 732 = -77 kJ/mol

C=CCOC(Br)C=C + hydrogen chloride (Cl) → C=CCOC(Cl)Br + ethylene (C=C); broken C-C in C=CCOC(Br)C=C 414, Cl-H in hydrogen chloride (Cl) 431; formed C-Cl in C=CCOC(Cl)Br 332, C-H in ethylene (C=C) 462; ΔH 845 - 794 = 51 kJ/mol

C#CCCC(C)CO + chloromethane (CCl) → C#CCCC(C)C(C)O + hydrogen chloride (Cl); broken C-H in C#CCCC(C)CO 395, C-Cl in chloromethane (CCl) 350; formed C-C in C#CCCC(C)C(C)O 354, H-Cl in hydrogen chloride (Cl) 431; ΔH 745 - 785 = -40 kJ/mol

CCC=C[N+](=O)[O-] + chlorine (ClCl) → CC(Cl)C=C[N+](=O)[O-] + hydrogen chloride (Cl); broken C-H in CCC=C[N+](=O)[O-] 346, Cl-Cl in chlorine (ClCl) 242; formed C-Cl in CC(Cl)C=C[N+](=O)[O-] 276, H-Cl in hydrogen chloride (Cl) 431; ΔH 588 - 707 = -119 kJ/mol